Calculated conformers (gas phase, atoms numbered as in the SMILES, hydrogens last, machine-learned potential, ±0.1 kcal/mol)

O=S(=O)(O)OCCBr:

conformer,shape,ΔE (kcal/mol)
1,O1-S2-O4-H9 -163°; O1-S2-O5-C6 -38°; S2-O5-C6-C7 93°; O5-C6-C7-Br8 176°,0.00
2,O1-S2-O4-H9 -39°; O1-S2-O5-C6 -164°; S2-O5-C6-C7 -71°; O5-C6-C7-Br8 -58°,0.05
3,O1-S2-O4-H9 -171°; O1-S2-O5-C6 -40°; S2-O5-C6-C7 -163°; O5-C6-C7-Br8 69°,0.16
4,O1-S2-O4-H9 -161°; O1-S2-O5-C6 -39°; S2-O5-C6-C7 -180°; O5-C6-C7-Br8 179°,0.46
5,O1-S2-O4-H9 -157°; O1-S2-O5-C6 -25°; S2-O5-C6-C7 -74°; O5-C6-C7-Br8 -173°,0.62

13
O=S(=O)(O)OCCBr conformer 1, 0.00 kcal/mol
O -0.93 1.58 -0.64
S -1.57 0.33 -0.50
O -2.88 0.18 0.00
O -1.49 -0.33 -1.94
O -0.67 -0.63 0.35
C 0.76 -0.55 0.14
C 1.36 0.40 1.13
Br 3.28 0.37 0.91
H -2.13 -1.05 -1.98
H 0.97 -0.25 -0.89
H 1.12 -1.57 0.29
H 1.15 0.10 2.15
H 1.03 1.42 0.96

13
O=S(=O)(O)OCCBr conformer 2, 0.05 kcal/mol
O -0.45 -1.78 -2.30
S -0.34 -0.59 -1.55
O -1.09 0.57 -1.82
O 1.17 -0.11 -1.57
O -0.54 -1.02 -0.05
C -0.81 0.01 0.92
C 0.37 0.88 1.23
Br 1.87 -0.15 1.89
H 1.75 -0.88 -1.49
H -1.13 -0.55 1.80
H -1.63 0.62 0.56
H 0.73 1.43 0.36
H 0.11 1.58 2.02

13
O=S(=O)(O)OCCBr conformer 3, 0.16 kcal/mol
O 0.48 0.90 2.31
S -0.27 -0.20 1.83
O -0.43 -1.40 2.55
O -1.69 0.40 1.48
O 0.26 -0.63 0.42
C 0.61 0.44 -0.48
C 0.67 -0.15 -1.86
Br -1.10 -0.65 -2.48
H -2.29 -0.33 1.29
H -0.13 1.24 -0.42
H 1.58 0.83 -0.19
H 1.27 -1.04 -1.89
H 1.04 0.58 -2.57

13
O=S(=O)(O)OCCBr conformer 4, 0.46 kcal/mol
O -2.05 -0.01 -1.35
S -1.05 0.99 -1.21
O -0.64 1.82 -2.27
O -1.53 1.89 -0.01
O 0.26 0.34 -0.64
C 0.09 -0.67 0.39
C 1.48 -1.10 0.74
Br 1.36 -2.43 2.15
H -1.06 2.74 -0.06
H -0.42 -0.23 1.24
H -0.50 -1.49 -0.01
H 1.99 -1.57 -0.10
H 2.08 -0.28 1.13

CC(=O)c1cccc(C(=O)NCBr)c1:

conformer,shape,ΔE (kcal/mol)
1,C1-C2-C4-C5 -1°; C7-C8-C9-O10 -18°; C8-C9-N11-C12 -173°; C9-N11-C12-Br13 85°,0.00
2,C1-C2-C4-C5 0°; C7-C8-C9-O10 13°; C8-C9-N11-C12 -172°; C9-N11-C12-Br13 88°,0.32
3,C1-C2-C4-C5 178°; C7-C8-C9-O10 -155°; C8-C9-N11-C12 -170°; C9-N11-C12-Br13 91°,0.62
4,C1-C2-C4-C5 -177°; C7-C8-C9-O10 26°; C8-C9-N11-C12 -170°; C9-N11-C12-Br13 92°,1.13

C1CSC[C@H]2COCN[C@H]2SC1:

conformer,shape,ΔE (kcal/mol)
1,C4 on C5 equatorial; S11 on C10 axial,0.00
2,C4 on C5 equatorial; S11 on C10 axial,4.13
3,differs in other angles,5.44
4,C4 on C5 equatorial; S11 on C10 axial,5.63
5,differs in other angles,6.41

C1CSC[C@H]2COCN[C@@H]2SC1:

conformer,shape,ΔE (kcal/mol)
1,C4 on C5 equatorial; S11 on C10 equatorial,0.00
2,C4 on C5 equatorial; S11 on C10 equatorial,4.03
3,C4 on C5 equatorial; S11 on C10 equatorial,4.66
4,differs in other angles,5.23
5,differs in other angles,7.59

CN(C)CN(C)/C=C\c1ccc(C(F)(F)F)cc1:

conformer,shape,ΔE (kcal/mol)
1,C1-N2-C4-N5 169°; N2-C4-N5-C6 -72°; C4-N5-C7-C8 -162°; C7-C8-C9-C10 -142°; C11-C12-C13-F14 -74°,0.00
2,C1-N2-C4-N5 66°; N2-C4-N5-C6 59°; C4-N5-C7-C8 -174°; C7-C8-C9-C10 -144°; C11-C12-C13-F14 -155°,0.04
3,C1-N2-C4-N5 68°; N2-C4-N5-C6 47°; C4-N5-C7-C8 -45°; C7-C8-C9-C10 155°; C11-C12-C13-F14 -141°,0.71
4,C1-N2-C4-N5 -69°; N2-C4-N5-C6 -60°; C4-N5-C7-C8 -55°; C7-C8-C9-C10 154°; C11-C12-C13-F14 -158°,0.86
5,C1-N2-C4-N5 69°; N2-C4-N5-C6 57°; C4-N5-C7-C8 -15°; C7-C8-C9-C10 141°; C11-C12-C13-F14 -148°,1.10

CS/C=N/OC(=O)CC1CC1:

conformer,shape,ΔE (kcal/mol)
1,C1-S2-C3-N4 0°; C3-N4-O5-C6 -179°; N4-O5-C6-O7 -1°; O5-C6-C8-C9 167°; C6-C8-C9-C10 -86°,0.00
2,C1-S2-C3-N4 0°; C3-N4-O5-C6 179°; N4-O5-C6-O7 -1°; O5-C6-C8-C9 -107°; C6-C8-C9-C10 154°,0.14
3,C1-S2-C3-N4 0°; C3-N4-O5-C6 178°; N4-O5-C6-O7 -180°; O5-C6-C8-C9 177°; C6-C8-C9-C10 -88°,0.69
4,C1-S2-C3-N4 0°; C3-N4-O5-C6 -179°; N4-O5-C6-O7 180°; O5-C6-C8-C9 -77°; C6-C8-C9-C10 -75°,0.86